Calculated bonds broken and formed (gas phase, 298.15 K, bond dissociation enthalpies in kcal/mol, ±0.6 kcal/mol)

CC(=O)C(C)(C)c1ccncc1 + chlorine, ClCl → acetyl chloride, CC(=O)Cl + CC(C)(Cl)c1ccncc1; broken C-C in CC(=O)C(C)(C)c1ccncc1 69.3, Cl-Cl in chlorine, ClCl 57.8; formed C-Cl in acetyl chloride, CC(=O)Cl 84.2, C-Cl in CC(C)(Cl)c1ccncc1 72.2; ΔH 127.1 - 156.4 = -29.3 kcal/mol